**Calculated conformers (isolated molecules, atoms numbered as in the SMILES, hydrogens last, machine-learned potential, ±0.1 kcal/mol)**

C=CC(F)(F)c1nnnn1C#N

| conformer | shape | relative energy (kcal/mol) |
| --- | --- | --- |
| 1 | C1-C2-C3-F4 119°; C2-C3-C6-N7 -1° | 0.00 |
| 2 | C1-C2-C3-F4 -13°; C2-C3-C6-N7 101° | 0.47 |
| 3 | C1-C2-C3-F4 111°; C2-C3-C6-N7 100° | 1.10 |
| 4 | C1-C2-C3-F4 130°; C2-C3-C6-N7 107° | 1.25 |
| 5 | C1-C2-C3-F4 116°; C2-C3-C6-N7 -8° | 1.57 |

C=C[C@@H](F)[Si@](C)(CC(F)(F)F)C(=O)c1cc(C)ccc1OCC

| conformer | shape | relative energy (kcal/mol) |
| --- | --- | --- |
| 1 | C1-C2-C3-F4 -10°; C2-C3-Si5-C6 -54°; C3-Si5-C7-C8 -82°; Si5-C7-C8-F9 58°; C3-Si5-C12-O13 3° | 0.00 |
| 2 | C1-C2-C3-F4 -10°; C2-C3-Si5-C6 47°; C3-Si5-C7-C8 156°; Si5-C7-C8-F9 171°; C3-Si5-C12-O13 92° | 0.73 |
| 3 | C1-C2-C3-F4 138°; C2-C3-Si5-C6 70°; C3-Si5-C7-C8 -53°; Si5-C7-C8-F9 72°; C3-Si5-C12-O13 159° | 2.50 |
| 4 | C1-C2-C3-F4 140°; C2-C3-Si5-C6 67°; C3-Si5-C7-C8 -53°; Si5-C7-C8-F9 -49°; C3-Si5-C12-O13 -37° | 2.93 |

C=C[C@@H](N(C)C)[P@@](C)n1ncnn1

| conformer | shape | relative energy (kcal/mol) |
| --- | --- | --- |
| 1 | C1-C2-C3-N4 117°; C2-C3-N4-C5 49°; C2-C3-P7-C8 67°; C3-P7-N9-N10 -50° | 0.00 |
| 2 | C1-C2-C3-N4 120°; C2-C3-N4-C5 48°; C2-C3-P7-C8 67°; C3-P7-N9-N10 125° | 0.24 |
| 3 | C1-C2-C3-N4 -33°; C2-C3-N4-C5 168°; C2-C3-P7-C8 55°; C3-P7-N9-N10 -50° | 0.76 |
| 4 | C1-C2-C3-N4 140°; C2-C3-N4-C5 -168°; C2-C3-P7-C8 -41°; C3-P7-N9-N10 74° | 0.80 |
| 5 | C1-C2-C3-N4 140°; C2-C3-N4-C5 -168°; C2-C3-P7-C8 -41°; C3-P7-N9-N10 -110° | 1.10 |